Computed reaction energies (isolated molecules, 298.15 K, ±0.7 kcal/mol):

| reaction | type | ΔH (kcal/mol) | ΔG (kcal/mol) |
| --- | --- | --- | --- |
| NC(O)Cc1ccc(F)cc1 + ClCl → NC(O)(Cl)Cc1ccc(F)cc1 + Cl | chlorination of a saturated carbon | -35.2 | -34.4 |
| NC(O)Cc1ccc(F)cc1 + O[N+](=O)[O-] → NC(O)Cc1ccc(F)cc1[N+](=O)[O-] + O | nitration of the aromatic ring with nitric acid | -26.7 | -24.6 |
| NC(O)Cc1ccccc1 + ClCl → NC(O)Cc1cccc(Cl)c1 + Cl | chlorination of the aromatic ring | -29.2 | -29.0 |
| NC(O)Cc1ccccc1 + O[N+](=O)[O-] → NC(O)Cc1ccccc1[N+](=O)[O-] + O | nitration of the aromatic ring with nitric acid | -28.1 | -26.0 |
| NC(O)Cc1cccs1 + ClCl → NC(O)(Cl)Cc1cccs1 + Cl | chlorination of a saturated carbon | -34.4 | -33.8 |
| NC(O)Cc1cccs1 + O[N+](=O)[O-] → NC(O)Cc1sccc1[N+](=O)[O-] + O | nitration of the aromatic ring with nitric acid | -28.4 | -27.0 |
| NC(S)CC(=O)O + CN → CNC(=O)CC(N)S + O | condensation of the acid with methylamine | -7.9 | -7.1 |
| NC(S)CC(=O)O + ClCl → NC(S)(Cl)CC(=O)O + Cl | chlorination of a saturated carbon | -31.5 | -30.5 |